## Geometry, calculated (isolated molecules, Å, at the energy minimum)

18
C5H10O2S
H -0.76 -1.36 1.82
O -1.35 1.20 2.48
H -2.31 2.19 1.03
C 0.39 -0.01 0.63
H -0.19 1.85 -0.30
C -0.67 0.98 0.18
H 0.10 -0.07 -2.27
C -0.14 -1.40 0.93
H 0.68 -2.10 1.11
O 2.07 1.36 -0.90
C 0.92 -0.73 -1.98
H 0.56 -1.74 -1.76
H 0.87 0.39 1.52
S 1.77 -0.05 -0.56
H 1.66 -0.77 -2.78
C -1.51 1.50 1.32
H -1.35 0.55 -0.56
H -0.74 -1.78 0.11

Structure: C[C@H](CC=O)[S@@](C)=O

27
C9H15O2P
H -2.09 -0.72 -0.50
H 0.96 1.16 1.10
H -0.95 0.25 -4.09
C 1.16 -1.73 2.33
H 0.48 -2.15 3.06
H -1.94 1.12 -2.89
C 2.41 -1.45 2.70
C 0.61 -1.47 0.96
H 1.41 -1.13 0.30
H 0.18 2.18 -1.70
H 0.23 -2.40 0.53
H 1.27 1.38 -2.84
H 3.12 -1.03 2.00
C -0.04 0.93 1.47
C -1.21 -0.10 -0.32
O -2.48 1.95 -0.71
H 1.58 1.25 -1.12
C -1.66 1.33 -0.10
H 2.76 -1.65 3.70
C -1.44 0.18 -3.12
C 0.79 1.29 -1.87
O -0.96 1.88 0.92
H -2.19 -0.62 -3.18
C -0.51 -0.44 1.00
H -1.28 -0.79 1.70
P -0.18 -0.27 -1.87
H -0.05 1.05 2.55

Structure: C=CC[C@H]1COC(=O)[C@H]1P(C)C

27
C9H15O2P
H 0.84 0.74 -2.32
H 1.16 -3.32 -1.83
C 0.17 0.39 0.46
H 1.97 2.87 0.71
C 0.81 -2.97 -0.87
H -2.34 -0.57 2.36
C -1.73 0.16 1.84
H 2.42 1.87 -0.68
C 1.72 2.62 -0.32
C -0.02 1.39 -2.13
H -2.29 1.08 1.70
C 0.51 0.61 1.92
H 0.97 -0.18 -0.02
H 1.81 3.52 -0.93
H 1.47 -3.09 -0.02
H 0.01 2.24 -2.82
O -0.60 0.44 2.68
C -0.94 -1.89 0.56
H -1.82 -0.12 -0.30
H -0.93 0.84 -2.33
H -0.26 -2.14 1.38
P -0.01 2.03 -0.41
H -1.90 -2.36 0.78
O 1.57 0.90 2.39
C -1.15 -0.37 0.53
H -1.03 -2.30 -1.60
C -0.40 -2.41 -0.73

Structure: C=CC[C@H]1COC(=O)[C@@H]1P(C)C

13
C3H7NO2
O 1.55 -1.10 1.31
H 1.85 0.18 -0.89
C 0.96 0.43 -0.33
O 1.18 0.95 1.93
H 0.79 1.50 -0.33
H 0.00 -1.42 -0.80
H -2.34 -0.63 -0.39
C -0.25 -0.36 -0.81
H -1.36 -0.41 1.05
H -0.41 -0.08 -1.85
H -1.74 0.97 0.02
C -1.49 -0.09 0.01
N 1.26 0.07 1.09

Structure: CCC[N+](=O)[O-]

11
C3H5FO2
C 1.47 0.50 0.18
H 2.38 0.46 0.77
C -0.83 0.11 0.43
H -1.58 -0.04 1.20
C -1.06 -0.95 -0.62
H 1.28 1.54 -0.12
O -0.33 -1.79 -1.02
F -2.31 -0.82 -1.11
O 0.42 0.03 1.02
H 1.57 -0.12 -0.70
H -1.02 1.08 -0.04

Structure: COCC(=O)F

37
C15H18N4
C 0.15 -0.35 -1.04
H 2.55 3.57 -2.64
H 0.52 -3.34 1.76
H 1.96 -4.28 -0.79
H -0.30 1.54 -2.78
C -0.52 0.93 -0.77
H 1.64 2.39 -3.58
H 0.38 4.44 -0.79
C 1.56 3.16 -2.82
C -0.97 -0.65 3.43
C -0.28 2.00 -1.80
H -3.60 -2.26 2.03
H -0.35 -0.65 4.32
N 0.35 -1.35 -0.14
H 1.65 -2.43 -2.89
C -2.79 -1.55 2.14
C 1.39 -3.61 -0.16
H 0.91 3.97 -3.20
C -2.55 -0.63 1.14
C 1.01 -2.37 -0.79
H 1.42 -4.93 1.49
H -1.08 2.75 -1.73
H 0.08 1.01 2.53
C 1.01 3.57 -0.53
H 2.02 3.93 -0.33
N -1.24 1.23 0.25
N 0.64 -0.66 -2.23
C 1.17 -1.91 -2.08
C 1.10 -3.97 1.09
H 0.61 3.13 0.38
C -0.72 0.28 2.43
C -2.00 -1.58 3.29
H 0.07 -1.34 0.82
H -2.19 -2.30 4.07
N 1.04 2.58 -1.59
H -3.15 -0.61 0.24
C -1.50 0.28 1.26

Structure: C=Cc1cnc(/C(CN(C)C)=N\c2ccccc2)[nH]1